Calculated conformers (isolated molecules, atoms numbered as in the SMILES, hydrogens last, machine-learned potential, ±0.1 kcal/mol)

**Cc1[nH]cnc1C#CC(C)(C)C#N**

conformer,shape,relative energy (kcal/mol)
1,differs in other angles,0.00
2,differs in other angles,0.01

**NCCOC(=O)NCCl**

conformer,shape,relative energy (kcal/mol)
1,H10-N1-C2-C3 -66°; N1-C2-C3-O4 61°; C2-C3-O4-C5 84°; C3-O4-C5-O6 6°; O4-C5-N7-C8 19°,0.00
2,H10-N1-C2-C3 -178°; N1-C2-C3-O4 -56°; C2-C3-O4-C5 94°; C3-O4-C5-O6 10°; O4-C5-N7-C8 170°,0.56
3,H10-N1-C2-C3 180°; N1-C2-C3-O4 -66°; C2-C3-O4-C5 162°; C3-O4-C5-O6 4°; O4-C5-N7-C8 15°,0.58
4,H10-N1-C2-C3 -59°; N1-C2-C3-O4 -60°; C2-C3-O4-C5 -85°; C3-O4-C5-O6 0°; O4-C5-N7-C8 18°,1.41
5,H10-N1-C2-C3 61°; N1-C2-C3-O4 179°; C2-C3-O4-C5 82°; C3-O4-C5-O6 3°; O4-C5-N7-C8 17°,1.68

**CC(=O)C[C@@H]1COC(=O)[C@@H]1C1CC1**

conformer,shape,relative energy (kcal/mol)
1,C1-C2-C4-C5 178°; C2-C4-C5-C6 -71°; C8-C10-C11-C12 162°,0.00
2,C1-C2-C4-C5 -178°; C2-C4-C5-C6 -177°; C8-C10-C11-C12 -33°,0.49
3,C1-C2-C4-C5 -179°; C2-C4-C5-C6 -67°; C8-C10-C11-C12 -32°,0.61
4,C1-C2-C4-C5 -151°; C2-C4-C5-C6 -166°; C8-C10-C11-C12 162°,0.90

**CC(=O)C[C@@H]1COC(=O)[C@H]1C1CC1**

conformer,shape,relative energy (kcal/mol)
1,C1-C2-C4-C5 -180°; C2-C4-C5-C6 -71°; C8-C10-C11-C12 -45°,0.00
2,C1-C2-C4-C5 -178°; C2-C4-C5-C6 -66°; C8-C10-C11-C12 -81°,0.01
3,C1-C2-C4-C5 -175°; C2-C4-C5-C6 -176°; C8-C10-C11-C12 30°,0.15
4,C1-C2-C4-C5 -175°; C2-C4-C5-C6 -178°; C8-C10-C11-C12 -89°,0.41
5,C1-C2-C4-C5 -175°; C2-C4-C5-C6 -67°; C8-C10-C11-C12 32°,0.46